**Conformers of FC(F)(F)c1cc(-c2ccccc2)no1, calculated (isolated molecules, atoms numbered as in the SMILES, hydrogens last, ±0.004 eV)**

conformer,shape,relative energy (eV)
1,F1-C2-C5-C6 -120°; C6-C7-C8-C9 179°,0.000
2,F1-C2-C5-C6 59°; C6-C7-C8-C9 -180°,0.057